# Vibrations (computed, isolated molecules, harmonic)

## C/C=C\c1cccc(O)c1, C9H10O

Harmonic vibrations (cm^-1): 49, 112, 161, 205, 237, 292, 337, 391, 437, 469, 476, 536, 581, 672, 702, 735, 759, 809, 880, 902, 934, 974, 987, 994, 1016, 1063, 1096, 1102, 1175, 1187, 1203, 1270, 1290, 1345, 1357, 1406, 1447, 1485, 1497, 1502, 1538, 1644, 1656, 1699, 3031, 3094, 3130, 3146, 3166, 3174, 3183, 3198, 3214, 3844
Zero-point energy: 435.4 kJ/mol
Entropy at 298.15 K (vibrations below 60 cm^-1 counted as 60): 394.2 J/(mol K)
Rotational constants (GHz): 2.235, 0.964, 0.708

## O=C1O[C@H](c2ccccc2)C[C@H]1S, C10H10O2S

Harmonic vibrations (cm^-1): 22, 59, 82, 104, 188, 226, 254, 266, 309, 345, 408, 479, 544, 588, 624, 648, 674, 697, 711, 763, 791, 833, 860, 898, 909, 933, 960, 990, 1009, 1016, 1019, 1048, 1055, 1083, 1108, 1174, 1194, 1198, 1216, 1241, 1259, 1269, 1320, 1327, 1353, 1365, 1401, 1489, 1493, 1536, 1636, 1657, 1844, 2700, 3059, 3068, 3128, 3133, 3172, 3186, 3195, 3204, 3211
Zero-point energy: 469.7 kJ/mol
Entropy at 298.15 K (vibrations below 60 cm^-1 counted as 60): 444.9 J/(mol K)
Rotational constants (GHz): 1.770, 0.381, 0.334

## O=C1O[C@H](c2ccccc2)C[C@@H]1S, C10H10O2S

Harmonic vibrations (cm^-1): 22, 50, 77, 126, 176, 229, 238, 271, 306, 352, 408, 460, 516, 575, 608, 624, 659, 710, 721, 769, 790, 833, 859, 896, 933, 938, 970, 990, 1009, 1013, 1019, 1050, 1065, 1103, 1120, 1174, 1182, 1198, 1202, 1227, 1249, 1313, 1316, 1331, 1353, 1360, 1405, 1491, 1499, 1536, 1637, 1657, 1846, 2692, 3045, 3048, 3069, 3139, 3172, 3185, 3193, 3202, 3211
Zero-point energy: 469.0 kJ/mol
Entropy at 298.15 K (vibrations below 60 cm^-1 counted as 60): 445.4 J/(mol K)
Rotational constants (GHz): 1.747, 0.353, 0.340

## N#CN1CC[C@H](NC(=O)N2COc3ccncc32)C1, C12H13N5O2

Harmonic vibrations (cm^-1): 17, 26, 41, 53, 79, 94, 132, 161, 166, 197, 238, 246, 278, 340, 361, 394, 424, 452, 481, 511, 512, 531, 574, 601, 602, 632, 677, 741, 767, 771, 812, 835, 840, 868, 893, 912, 936, 971, 981, 986, 1001, 1020, 1052, 1097, 1115, 1133, 1142, 1168, 1184, 1189, 1205, 1213, 1225, 1245, 1264, 1276, 1291, 1301, 1319, 1343, 1355, 1358, 1369, 1390, 1413, 1422, 1465, 1497, 1524, 1529, 1538, 1546, 1554, 1634, 1659, 1750, 2275, 3031, 3041, 3046, 3062, 3093, 3117, 3123, 3134, 3173, 3177, 3183, 3226, 3602
Zero-point energy: 665.1 kJ/mol
Entropy at 298.15 K (vibrations below 60 cm^-1 counted as 60): 543.5 J/(mol K)
Rotational constants (GHz): 0.785, 0.186, 0.170

## CS[C@H](N)C(=O)NC1CCCC1, C8H16N2OS

Harmonic vibrations (cm^-1): 21, 36, 46, 69, 90, 107, 147, 179, 215, 246, 288, 326, 368, 386, 458, 467, 509, 575, 622, 642, 728, 755, 775, 784, 827, 872, 896, 910, 934, 969, 982, 983, 998, 1006, 1062, 1109, 1134, 1154, 1205, 1209, 1219, 1232, 1262, 1273, 1287, 1306, 1327, 1331, 1345, 1348, 1357, 1366, 1410, 1471, 1490, 1498, 1501, 1503, 1527, 1561, 1619, 1735, 3000, 3027, 3030, 3045, 3059, 3068, 3072, 3098, 3109, 3116, 3125, 3136, 3158, 3501, 3578, 3618
Zero-point energy: 638.8 kJ/mol
Entropy at 298.15 K (vibrations below 60 cm^-1 counted as 60): 492.7 J/(mol K)
Rotational constants (GHz): 1.551, 0.417, 0.387

## CC(=O)Oc1ccc(C(C)C)nc1, C10H13NO2

Harmonic vibrations (cm^-1): 27, 47, 53, 74, 89, 139, 194, 228, 254, 264, 279, 349, 386, 410, 439, 468, 550, 554, 597, 636, 665, 746, 787, 835, 858, 916, 923, 934, 952, 977, 979, 1028, 1044, 1071, 1087, 1139, 1146, 1181, 1237, 1249, 1252, 1272, 1310, 1348, 1379, 1397, 1409, 1415, 1432, 1480, 1487, 1492, 1500, 1508, 1512, 1529, 1624, 1644, 1824, 3035, 3037, 3041, 3069, 3111, 3114, 3122, 3126, 3144, 3177, 3185, 3193, 3222
Zero-point energy: 563.3 kJ/mol
Entropy at 298.15 K (vibrations below 60 cm^-1 counted as 60): 481.1 J/(mol K)
Rotational constants (GHz): 2.529, 0.356, 0.346